**Conformers of C/[N+]([O-])=C\S(C)(=O)=O, calculated (isolated molecules, atoms numbered as in the SMILES, hydrogens last, from a machine-learned potential, ±0.004 eV)**

conformer: shape; relative energy (eV)
1: N2-C4-S5-C6 90°; 0.000
2: N2-C4-S5-C6 180°; 0.042